## Binding of pairs of molecules (computed, gas phase, best geometry found, against the relaxed molecules far apart, ±0.004 eV)

pair: binding energy (eV)
c1ccoc1 (furan) with [H][H] (hydrogen): 0.040
C=C(Br)C1CC1 with CF (fluoromethane): 0.122
O/C=C/CF with c1ccsc1 (thiophene): 0.235
CC[C@@H](Br)SC with F (hydrogen fluoride): 0.272
Br[C@@H]1CCN=N1 with O=c1cccc[nH]1 (2-pyridone): 0.465
C=C(C)N1CC1 with OC=O: 0.495